Reaction enthalpies from bond strengths, computed (gas phase, 298.15 K, bond dissociation enthalpies in kJ/mol, ±3 kJ/mol):

CC(=O)OCNS(=O)(=O)c1cccc(C(=O)O)c1 + hydrogen chloride, Cl → CC(=O)OCCl + NS(=O)(=O)c1cccc(C(=O)O)c1
Broken: C-N in CC(=O)OCNS(=O)(=O)c1cccc(C(=O)O)c1 385.3, Cl-H in hydrogen chloride, Cl 431.1
Formed: C-Cl in CC(=O)OCCl 338.4, N-H in NS(=O)(=O)c1cccc(C(=O)O)c1 444.1
ΔH = 816.4 - 782.5 = 33.9 kJ/mol

CC(=O)OCNS(=O)(=O)c1cccc(C(C)=O)c1 + bromine, BrBr → CC(=O)OBr + CC(=O)c1cccc(S(=O)(=O)NCBr)c1
Broken: O-C in CC(=O)OCNS(=O)(=O)c1cccc(C(C)=O)c1 376.9, Br-Br in bromine, BrBr 192.5
Formed: O-Br in CC(=O)OBr 177.8, C-Br in CC(=O)c1cccc(S(=O)(=O)NCBr)c1 280.0
ΔH = 569.4 - 457.8 = 111.6 kJ/mol

CC(=O)OCNS(=O)(=O)c1cccc(Cl)c1 + hydrogen sulfide, S → CC(=O)OS + CNS(=O)(=O)c1cccc(Cl)c1
Broken: O-C in CC(=O)OCNS(=O)(=O)c1cccc(Cl)c1 376.1, S-H in hydrogen sulfide, S 380.5
Formed: O-S in CC(=O)OS 255.4, C-H in CNS(=O)(=O)c1cccc(Cl)c1 401.4
ΔH = 756.6 - 656.8 = 99.8 kJ/mol